**Bonds broken and formed, calculated (isolated molecules, 298.15 K, bond dissociation enthalpies in kcal/mol, ±0.5 kcal/mol)**

CC(C=O)CCF + OO → O=CC(O)CCF + CO: ΔH -49.4 kcal/mol
  broken: C-C in CC(C=O)CCF 80.4, O-O in OO 50.1
  formed: C-O in O=CC(O)CCF 88.1, C-O in CO 91.8